**Conformers, calculated (gas phase, atoms numbered as in the SMILES, hydrogens last, from a machine-learned potential, ±0.004 eV)**

CO[C@@]1(CNc2nc(Br)n[nH]2)CCC[C@H](C(C)C)C1

conformer	shape	ΔE (eV)
1	C1-O2-C3-C4 -73°; O2-C3-C4-N5 -79°; C3-C4-N5-C6 80°; C4-N5-C6-N7 146°; C14-C15-C16-C17 180°; O2 on C3 axial; C4 on C3 equatorial; C16 on C15 equatorial; hydrogen bond N11-H···O2 1.89 Å	0.000
2	C1-O2-C3-C4 -73°; O2-C3-C4-N5 -78°; C3-C4-N5-C6 81°; C4-N5-C6-N7 144°; C14-C15-C16-C17 58°; O2 on C3 axial; C4 on C3 equatorial; C16 on C15 equatorial; hydrogen bond N11-H···O2 1.89 Å	0.000
3	C1-O2-C3-C4 -74°; O2-C3-C4-N5 -79°; C3-C4-N5-C6 80°; C4-N5-C6-N7 145°; C14-C15-C16-C17 167°; O2 on C3 axial; C4 on C3 equatorial; C16 on C15 equatorial; hydrogen bond N11-H···O2 1.89 Å	0.002
4	C1-O2-C3-C4 71°; O2-C3-C4-N5 50°; C3-C4-N5-C6 100°; C4-N5-C6-N7 18°; C14-C15-C16-C17 -69°; O2 on C3 axial; C4 on C3 equatorial; C16 on C15 equatorial	0.009
5	C1-O2-C3-C4 68°; O2-C3-C4-N5 49°; C3-C4-N5-C6 -175°; C4-N5-C6-N7 -14°; C14-C15-C16-C17 180°; O2 on C3 axial; C4 on C3 equatorial; C16 on C15 equatorial	0.019

CO[C@@]1(CO)[C@H](Br)[C@@H]([C@](C)(CNN)CSC2CC2)[C@H]1CO

conformer	shape	ΔE (eV)
1	C1-O2-C3-C4 -75°; O2-C3-C4-O5 -58°; C3-C4-O5-H27 47°; C6-C8-C9-C10 174°; C8-C9-C11-N12 -62°; hydrogen bond O21-H···O2 1.98 Å	0.000
2	C1-O2-C3-C4 -74°; O2-C3-C4-O5 -174°; C3-C4-O5-H27 -80°; C6-C8-C9-C10 64°; C8-C9-C11-N12 78°; hydrogen bond O21-H···O2 2.05 Å	0.079
3	C1-O2-C3-C4 -72°; O2-C3-C4-O5 -57°; C3-C4-O5-H27 46°; C6-C8-C9-C10 -72°; C8-C9-C11-N12 54°; hydrogen bond O5-H···O2 2.30 Å; hydrogen bond O21-H···O2 2.00 Å	0.103
4	C1-O2-C3-C4 -77°; O2-C3-C4-O5 59°; C3-C4-O5-H27 71°; C6-C8-C9-C10 66°; C8-C9-C11-N12 -172°; hydrogen bond O21-H···O2 2.01 Å	0.180
5	C1-O2-C3-C4 44°; O2-C3-C4-O5 46°; C3-C4-O5-H27 64°; C6-C8-C9-C10 62°; C8-C9-C11-N12 76°; hydrogen bond O21-H···O2 1.96 Å	0.303

CO[C@@]1(CO)C[C@@H](/C=C/c2nnccc2[N+](=O)[O-])SCS1

conformer	shape	ΔE (eV)
1	C1-O2-C3-C4 -174°; O2-C3-C4-O5 65°; C3-C4-O5-H27 -60°; C6-C7-C8-C9 3°; C8-C9-C10-N11 13°	0.000
2	C1-O2-C3-C4 59°; O2-C3-C4-O5 50°; C3-C4-O5-H27 -38°; C6-C7-C8-C9 7°; C8-C9-C10-N11 3°; hydrogen bond O5-H···O2 2.24 Å	0.032
3	C1-O2-C3-C4 54°; O2-C3-C4-O5 -76°; C3-C4-O5-H27 -39°; C6-C7-C8-C9 -127°; C8-C9-C10-N11 3°; O2 on C3 equatorial; C4 on C3 axial; C8 on C7 equatorial	0.054
4	C1-O2-C3-C4 -172°; O2-C3-C4-O5 68°; C3-C4-O5-H27 -61°; C6-C7-C8-C9 8°; C8-C9-C10-N11 -151°; O2 on C3 equatorial; C4 on C3 axial; C8 on C7 equatorial	0.060
5	C1-O2-C3-C4 -172°; O2-C3-C4-O5 -174°; C3-C4-O5-H27 166°; C6-C7-C8-C9 -124°; C8-C9-C10-N11 -5°; O2 on C3 equatorial; C4 on C3 axial; C8 on C7 equatorial	0.086